Enthalpies of isomers of C5H5ClF2 (computed, gas phase, 298.15 K, ±1.5 kJ/mol)

isomer: relative enthalpy (kJ/mol)
FC(F)/C=C/C=C\Cl: 0.6
C=C(/C=C/Cl)C(F)F: 7.7
FC(F)C1=C[C@@H]1CCl: 150.8
C=C(Cl)/C=C/C(F)F: 0.0
C#C[C@@H](Cl)CC(F)F: 70.5